Computed vibrations (gas phase, harmonic)

C[C@H](O)/C=C/C(=O)c1ccco1, C9H10O3:

Frequencies (harmonic, cm-1): 30, 54, 81, 121, 142, 200, 205, 242, 259, 324, 342, 407, 458, 500, 601, 615, 629, 732, 768, 806, 851, 877, 881, 899, 905, 935, 966, 1014, 1028, 1043, 1071, 1081, 1117, 1182, 1190, 1253, 1259, 1284, 1313, 1340, 1378, 1398, 1420, 1423, 1492, 1507, 1514, 1617, 1682, 1725, 2990, 3050, 3135, 3141, 3160, 3210, 3264, 3278, 3291, 3832
Zero-point energy: 457.7 kJ/mol
Entropy at 298.15 K (vibrations below 60 cm^-1 counted as 60): 449.3 J/(mol K)
Rotational constants (GHz): 2.229, 0.428, 0.374

C[C@H](O)/C=C\C(=O)c1ccco1, C9H10O3:

Frequencies (harmonic, cm-1): 30, 64, 103, 114, 174, 189, 247, 268, 309, 341, 416, 455, 500, 562, 605, 612, 630, 726, 772, 798, 827, 862, 888, 899, 908, 926, 956, 1009, 1029, 1058, 1090, 1102, 1117, 1161, 1190, 1248, 1262, 1300, 1310, 1353, 1400, 1424, 1433, 1459, 1493, 1507, 1514, 1616, 1657, 1701, 3014, 3043, 3121, 3139, 3147, 3201, 3264, 3278, 3290, 3736
Zero-point energy: 459.6 kJ/mol
Entropy at 298.15 K (vibrations below 60 cm^-1 counted as 60): 437.9 J/(mol K)
Rotational constants (GHz): 3.023, 0.432, 0.392